A distorted molecule: calculated positions (Å) and forces (meV/Å, ±9); atoms in the order of the SMILES, hydrogens last

**CC(=O)CCC(=O)NCC=O**

Energy above the relaxed shape: 2986 meV

{"atoms": ["C", "C", "O", "C", "C", "C", "O", "N", "C", "C", "O", "H", "H", "H", "H", "H", "H", "H", "H", "H", "H", "H"],
 "positions": [[1.688, -2.58, 1.728], [1.481, -1.319, 1.046], [1.187, -0.184, 1.687], [1.527, -1.345, -0.439], [1.061, 0.015, -1.073], [-0.399, 0.037, -0.913], [-1.225, -0.898, -0.697], [-0.891, 1.483, -0.781], [-2.235, 1.56, -0.399], [-2.529, 3.14, -0.129], [-1.577, 3.889, -0.151], [1.848, -2.389, 2.856], [2.537, -3.094, 1.386], [0.912, -3.226, 1.528], [2.582, -1.467, -0.774], [0.974, -2.148, -0.854], [1.505, 0.768, -0.671], [1.132, -0.133, -2.181], [-0.328, 2.131, -0.616], [-2.669, 1.087, 0.523], [-2.994, 1.295, -1.225], [-3.544, 3.396, 0.135]],
 "forces": [[1457.0, 1389.0, 3602.0], [-1791.0, 5807.0, 2207.0], [1525.0, -5321.0, -2948.0], [1630.0, 2273.0, -888.0], [-2899.0, -7709.0, -3309.0], [-4462.0, 2541.0, 2893.0], [3027.0, 2795.0, -1379.0], [-5204.0, -12224.0, -2373.0], [-3489.0, 3258.0, -290.0], [2328.0, -2601.0, -402.0], [-1047.0, 348.0, 90.0], [-597.0, -454.0, -1795.0], [1396.0, -479.0, -674.0], [-2076.0, -1314.0, -144.0], [-456.0, -243.0, 450.0], [-602.0, -815.0, -208.0], [2721.0, 4838.0, 2068.0], [746.0, 626.0, 745.0], [5949.0, 6912.0, 1895.0], [1131.0, -181.0, -558.0], [1256.0, 76.0, 954.0], [-540.0, 478.0, 69.0]]}